Enthalpies of homolysis of CC(=O)Oc1nc(O)cs1, calculated (gas phase, 298.15 K, from a machine-learned potential, ±0.5 kcal/mol):

bond,radicals formed,enthalpy of homolysis (kcal/mol)
C-O,C[C]=O (acetyl radical) + [O]c1nc(O)cs1,57.4
O-H,CC(=O)Oc1nc([O])cs1 + [H] (hydrogen atom),83.6
C-C,[CH3] (methyl radical) + O=[C]Oc1nc(O)cs1,94.5
C-O,CC([O])=O + Oc1cs[c]n1,98.1
C-H,[CH2]C(=O)Oc1nc(O)cs1 + [H] (hydrogen atom),98.7
C-O,CC(=O)Oc1n[c]cs1 + [OH] (hydroxyl radical),115.4
C-H,CC(=O)Oc1nc(O)[c]s1 + [H] (hydrogen atom),120.4